## Conformers (calculated, gas phase, atoms numbered as in the SMILES, hydrogens last, ±0.1 kcal/mol)

### NC(=O)[C@@H](O)CC(=O)CC1CC1

conformer: shape, energy above the lowest (kcal/mol)
1: H13-N1-C2-O3 171°; N1-C2-C4-O5 27°; C2-C4-O5-H16 78°; C2-C4-C6-C7 -58°; C4-C6-C7-O8 -41°; hydrogen bond O5-H···O8 1.97 Å, 0.00
2: H13-N1-C2-O3 174°; N1-C2-C4-O5 22°; C2-C4-O5-H16 75°; C2-C4-C6-C7 -62°; C4-C6-C7-O8 -27°; hydrogen bond O5-H···O8 1.96 Å, 0.56

### N[C@@H]1[C@@H](OC(=O)n2nnc(CSc3n[nH]nc3Cl)n2)NCC[C@@H]1S

1: H25-N1-C2-C3 56°; C2-C3-O4-C5 -166°; C3-O4-C5-O6 5°; O4-C5-N7-N8 -155°; N9-C10-C11-S12 96°; N1 on C2 axial; O4 on C3 axial; S24 on C23 equatorial, 0.00
2: H25-N1-C2-C3 -84°; C2-C3-O4-C5 -83°; C3-O4-C5-O6 -6°; O4-C5-N7-N8 168°; N9-C10-C11-S12 -93°; N1 on C2 axial; O4 on C3 axial; S24 on C23 equatorial, 4.80
3: H25-N1-C2-C3 176°; C2-C3-O4-C5 -83°; C3-O4-C5-O6 0°; O4-C5-N7-N8 -2°; N9-C10-C11-S12 85°; N1 on C2 axial; O4 on C3 axial; S24 on C23 equatorial, 7.64
4: H25-N1-C2-C3 176°; C2-C3-O4-C5 -84°; C3-O4-C5-O6 2°; O4-C5-N7-N8 4°; N9-C10-C11-S12 -76°; N1 on C2 axial; O4 on C3 axial; S24 on C23 equatorial, 7.67
5: H25-N1-C2-C3 -175°; C2-C3-O4-C5 -172°; C3-O4-C5-O6 3°; O4-C5-N7-N8 4°; N9-C10-C11-S12 -91°; N1 on C2 axial; O4 on C3 axial; S24 on C23 equatorial, 7.92

### N[C@H]1[C@@H](OC(=O)n2nnc(CSc3n[nH]nc3Cl)n2)NCC[C@@H]1S

1: H25-N1-C2-C3 64°; C2-C3-O4-C5 -89°; C3-O4-C5-O6 -18°; O4-C5-N7-N8 2°; N9-C10-C11-S12 -93°; N1 on C2 equatorial; O4 on C3 axial; S24 on C23 equatorial, 0.00
2: H25-N1-C2-C3 176°; C2-C3-O4-C5 -89°; C3-O4-C5-O6 -19°; O4-C5-N7-N8 2°; N9-C10-C11-S12 -95°; N1 on C2 equatorial; O4 on C3 axial; S24 on C23 equatorial, 0.25
3: H25-N1-C2-C3 -178°; C2-C3-O4-C5 -88°; C3-O4-C5-O6 -29°; O4-C5-N7-N8 160°; N9-C10-C11-S12 -102°; N1 on C2 equatorial; O4 on C3 axial; S24 on C23 equatorial, 1.04
4: H25-N1-C2-C3 175°; C2-C3-O4-C5 -92°; C3-O4-C5-O6 -13°; O4-C5-N7-N8 177°; N9-C10-C11-S12 89°; N1 on C2 equatorial; O4 on C3 axial; S24 on C23 equatorial, 2.37
5: H25-N1-C2-C3 -60°; C2-C3-O4-C5 -113°; C3-O4-C5-O6 4°; O4-C5-N7-N8 9°; N9-C10-C11-S12 92°; N1 on C2 equatorial; O4 on C3 axial; S24 on C23 equatorial, 2.57